# Calculated electron affinities of radicals (gas phase, 298.15 K, from a machine-learned potential, ±2 kJ/mol)

radical	anion	electron affinity (kJ/mol)
CC(C)c1ccc(C[O])s1	CC(C)c1ccc(C[O-])s1	212.6